Computed forces (±0.009 eV/Å), one bond to hydrogen stretched or pressed. Atoms in the order of the SMILES, hydrogens last

| molecule | bond | relaxed length (Å) | length (Å) | force on H, away from its neighbour (eV/Å) | energy above the relaxed shape (eV) |
| --- | --- | --- | --- | --- | --- |
| CC[SiH2]c1ccncc1 | C2–H13 | 1.093 | 1.421 | -4.328 | 0.965 |
| O=C(CC(F)F)/N=C\c1cccs1 | C4–H16 | 1.086 | 0.956 | 6.539 | 0.375 |
| CO/C=C\C=C\c1ccc(N)cc1 | C9–H22 | 1.083 | 1.407 | -4.693 | 1.029 |
| CP(C)C[C@H](O)[C@H](O)C(=O)O | O8–H23 | 0.969 | 1.163 | -4.752 | 0.579 |